**Vibrations, calculated (gas phase, harmonic)**

**CC(=O)C/C=C(/C)c1ccc(F)cc1, C12H13FO**

Harmonic vibrations (cm^-1): 32, 46, 59, 87, 97, 116, 170, 190, 208, 261, 297, 335, 395, 408, 425, 450, 468, 514, 558, 579, 624, 649, 685, 741, 803, 824, 836, 847, 861, 886, 963, 969, 993, 996, 1035, 1054, 1067, 1097, 1114, 1127, 1178, 1191, 1221, 1263, 1277, 1306, 1325, 1352, 1395, 1400, 1416, 1435, 1456, 1474, 1486, 1487, 1497, 1551, 1633, 1656, 1716, 1776, 3028, 3031, 3043, 3070, 3094, 3113, 3126, 3155, 3164, 3185, 3190, 3214, 3214
Zero-point energy: 574 kJ/mol
Entropy at 298.15 K (vibrations below 60 cm^-1 counted as 60): 494.7 J/(mol K)
Rotational constants (GHz): 0.986, 0.425, 0.331

**CC(=O)C/C=C(\C)c1ccc(F)cc1, C12H13FO**

Harmonic vibrations (cm^-1): 31, 44, 49, 70, 92, 107, 139, 182, 235, 281, 323, 356, 389, 403, 423, 446, 500, 519, 551, 554, 616, 645, 705, 730, 795, 828, 837, 848, 881, 889, 947, 959, 977, 1023, 1033, 1048, 1060, 1084, 1114, 1118, 1180, 1186, 1258, 1268, 1300, 1305, 1311, 1326, 1374, 1394, 1420, 1443, 1471, 1481, 1488, 1497, 1513, 1552, 1634, 1656, 1693, 1771, 3035, 3043, 3058, 3099, 3114, 3124, 3153, 3165, 3166, 3192, 3199, 3216, 3218
Zero-point energy: 575 kJ/mol
Entropy at 298.15 K (vibrations below 60 cm^-1 counted as 60): 497.4 J/(mol K)
Rotational constants (GHz): 1.822, 0.285, 0.260

**CC(=O)NC[C@@](O)(C#N)C(N)=O, C6H9N3O3**

Harmonic vibrations (cm^-1): 27, 47, 53, 78, 135, 154, 167, 214, 257, 318, 343, 360, 405, 438, 458, 467, 473, 601, 609, 630, 640, 677, 723, 730, 767, 863, 982, 1005, 1043, 1066, 1108, 1130, 1141, 1194, 1304, 1334, 1376, 1385, 1412, 1478, 1480, 1494, 1502, 1573, 1604, 1716, 1780, 2285, 3064, 3070, 3150, 3152, 3156, 3450, 3600, 3663, 3743
Zero-point energy: 425 kJ/mol
Entropy at 298.15 K (vibrations below 60 cm^-1 counted as 60): 470.1 J/(mol K)
Rotational constants (GHz): 1.736, 0.602, 0.561

**CC#CC/N=C/CO, C6H9NO**

Harmonic vibrations (cm^-1): 18, 48, 60, 179, 188, 209, 243, 326, 366, 397, 442, 506, 722, 760, 868, 926, 1017, 1056, 1059, 1070, 1074, 1149, 1177, 1253, 1264, 1329, 1358, 1391, 1420, 1473, 1491, 1492, 1493, 1506, 1733, 2325, 2997, 3003, 3032, 3042, 3051, 3078, 3126, 3126, 3710
Zero-point energy: 368 kJ/mol
Entropy at 298.15 K (vibrations below 60 cm^-1 counted as 60): 407.4 J/(mol K)
Rotational constants (GHz): 4.841, 0.754, 0.696

**CC(=O)N/C=C/C=C/C=C/c1ccncc1, C13H14N2O**

Harmonic vibrations (cm^-1): 17, 33, 35, 40, 60, 104, 107, 135, 180, 200, 229, 251, 312, 323, 377, 384, 394, 446, 507, 519, 538, 576, 610, 624, 658, 678, 746, 803, 836, 864, 866, 876, 896, 939, 965, 975, 983, 1001, 1002, 1007, 1021, 1058, 1089, 1109, 1160, 1197, 1203, 1236, 1239, 1256, 1268, 1280, 1309, 1317, 1331, 1356, 1379, 1405, 1445, 1475, 1496, 1522, 1530, 1596, 1626, 1642, 1652, 1669, 1703, 1771, 3054, 3128, 3140, 3142, 3145, 3149, 3166, 3170, 3170, 3173, 3190, 3202, 3218, 3642
Zero-point energy: 641 kJ/mol
Entropy at 298.15 K (vibrations below 60 cm^-1 counted as 60): 538.2 J/(mol K)
Rotational constants (GHz): 2.936, 0.108, 0.104